Computed heats of reaction (isolated molecules, 298.15 K, ±0.03 eV)

reaction: type; ΔH (eV); Gibbs energy of reaction (eV)
COC(=O)C(NC(=O)c1ccccc1)OC + C = COC(C)NC(=O)c1ccccc1 + COC=O: exchange of groups with methane; 0.184; 0.090
COC(=O)C(NC(=O)c1ccccc1)OC + O = COC(=O)C(N)OC + O=C(O)c1ccccc1: hydrolysis of the C(=O)-N bond; 0.173; 0.090
COC(=O)C(NC(=O)c1ccccc1)OC + O = CO + COC(NC(=O)c1ccccc1)C(=O)O: hydrolysis of the C(=O)-O bond; 0.218; 0.174
COC(=O)C(NC(=O)c1ccccc1)OC + O[N+](=O)[O-] = COC(=O)C(NC(=O)c1ccccc1[N+](=O)[O-])OC + O: nitration of the aromatic ring with nitric acid; -0.994; -0.918
C=CCC(=O)NCS + BrBr = O=C(CC(Br)CBr)NCS: addition of bromine to the C=C bond; -1.245; -0.731
C=CCC(=O)NCS + C = C=CCC + O=CNCS: exchange of groups with methane; 0.410; 0.316
C=CCC(=O)NCS + Cl = CC(Cl)CC(=O)NCS: addition of hydrogen chloride to the C=C bond; -0.764; -0.285
C=CCC(=O)NCS + [H][H] = CCCC(=O)NCS: hydrogenation of the C=C bond; -1.317; -0.934
CCC(=O)N(C(C)=O)c1ccncn1 + O = CC(=O)O + CCC(=O)Nc1ccncn1: hydrolysis of the C(=O)-N bond; -0.554; -0.656
CCC(=O)N(C(C)=O)c1ccncn1 + O = CC(=O)Nc1ccncn1 + CCC(=O)O: hydrolysis of the C(=O)-N bond; -0.545; -0.656
CCC(=O)N(C(C)=O)c1ccncn1 + C = CC(=O)N(C=O)c1ccncn1 + CCC: exchange of groups with methane; 0.282; 0.213
CCC(=O)N(C(C)=O)c1ccncn1 + ClCl = CC(=O)N(C(=O)C(C)Cl)c1ccncn1 + Cl: chlorination of a saturated carbon; -1.186; -1.132
Cc1nncc(OC(Cl)NO)c1Br + ClCl = Cc1nncc(OC(Cl)(Cl)NO)c1Br + Cl: chlorination of a saturated carbon; -1.081; -1.034
Cc1nncc(OC(Cl)NO)c1Br + O[N+](=O)[O-] = Cc1nnc([N+](=O)[O-])c(OC(Cl)NO)c1Br + O: nitration of the aromatic ring with nitric acid; -0.907; -0.820
Cc1nncc(OC(Cl)NO)c1Br + Cl = Cc1nncc(OC(Cl)NO)c1Cl + Br: exchange of bromine for chlorine; 0.063; 0.059
Cc1nncc(OC(Cl)NO)c1Br + O = Cc1nncc(OC(O)NO)c1Br + Cl: exchange of chlorine for hydroxyl; -0.228; -0.202